# Enthalpies of isomers, computed (gas phase, 298.15 K)

## C19H24N4S (±4 kJ/mol)

isomer	relative enthalpy (kJ/mol)
CNc1ncnc2c1CCC[C@H]2NC[C@H]1Cc2ccccc2CS1	0.0
CC(C)[C@H]1N[C@](C)(Sc2cncc3c2CCCC3)CC1(C#N)C#N	72.3
CS[C@](C)(CCc1nncc2ccc(C(C)C)cc12)c1cn[nH]c1	128.0

## C5H12NP (±1.4 kJ/mol)

isomer	relative enthalpy (kJ/mol)
C/N=C(\C)P(C)C	0.0
N[P@H]CC1CCC1	12.2

## C11H14O2 (±2 kJ/mol)

isomer	relative enthalpy (kJ/mol)
COCCC(=O)Cc1ccccc1	0.0
C=C[C@](O)(Cc1ccccc1)OC	21.5
CC#C[C@H]1CCC=C[C@@H]1CC(=O)O	58.7
COc1ccc([C@H]2C[C@H]2CO)cc1	79.4
COc1ccc(CC[C@H]2CO2)cc1	100.8

## C3H5NO3S (±1.5 kJ/mol)

isomer	relative enthalpy (kJ/mol)
CC(=O)N(S)C(=O)O	0.0
CSN(C=O)C(=O)O	10.5
N#CCCS(=O)(=O)O	74.9
CS(=O)(=O)CN=C=O	98.1
C[S@](=O)C(=O)C(N)=O	122.5
CS(=O)(=O)OCC#N	137.7
O=CCSC[N+](=O)[O-]	362.8
O=[N+]([O-])[C@H]1SC[C@H]1O	375.1
COC(=S)C[N+](=O)[O-]	376.0